## Conformers of O=C(Nc1cnc(OC(F)(F)F)cn1)Nc1ccno1, computed (isolated molecules, atoms numbered as in the SMILES, hydrogens last, from a machine-learned potential, ±0.1 kcal/mol)

{"conformer": "1", "shape": "O1-C2-N3-C4 -180°; C2-N3-C4-C5 179°; N6-C7-O8-C9 -1°; C7-O8-C9-F10 -180°; O1-C2-N15-C16 0°; hydrogen bond N15-H···N14 1.91 Å", "energy_above_the_lowest_kcal_per_mol": 0.00}
{"conformer": "2", "shape": "O1-C2-N3-C4 -180°; C2-N3-C4-C5 179°; N6-C7-O8-C9 -94°; C7-O8-C9-F10 -63°; O1-C2-N15-C16 1°; hydrogen bond N15-H···N14 1.90 Å", "energy_above_the_lowest_kcal_per_mol": 0.78}
{"conformer": "3", "shape": "O1-C2-N3-C4 -180°; C2-N3-C4-C5 180°; N6-C7-O8-C9 -180°; C7-O8-C9-F10 180°; O1-C2-N15-C16 0°; hydrogen bond N15-H···N14 1.91 Å", "energy_above_the_lowest_kcal_per_mol": 1.18}
{"conformer": "4", "shape": "O1-C2-N3-C4 0°; C2-N3-C4-C5 0°; N6-C7-O8-C9 1°; C7-O8-C9-F10 180°; O1-C2-N15-C16 0°", "energy_above_the_lowest_kcal_per_mol": 2.30}
{"conformer": "5", "shape": "O1-C2-N3-C4 0°; C2-N3-C4-C5 0°; N6-C7-O8-C9 1°; C7-O8-C9-F10 -62°; O1-C2-N15-C16 180°", "energy_above_the_lowest_kcal_per_mol": 2.62}